Relaxed molecules, computed positions (Å). Atoms in the order of the SMILES, hydrogens last

30
C12H18
C -0.723 3.253 -5.236
C -0.720 3.656 -3.763
C -1.066 2.514 -2.864
C -0.263 2.020 -1.910
C -0.619 0.912 -1.050
C 0.179 0.424 -0.081
C -0.188 -0.677 0.782
C 0.598 -1.167 1.755
C 0.237 -2.293 2.649
C 0.379 -2.107 4.182
C 0.848 -3.574 4.276
C 1.212 -3.492 2.779
H 0.032 2.491 -5.429
H -0.518 4.109 -5.878
H -1.692 2.843 -5.523
H -1.442 4.463 -3.616
H 0.259 4.052 -3.486
H -2.039 2.054 -3.013
H 0.713 2.470 -1.754
H -1.595 0.461 -1.204
H 1.154 0.875 0.076
H -1.165 -1.123 0.621
H 1.577 -0.718 1.913
H -0.765 -2.656 2.413
H 1.197 -1.419 4.404
H -0.505 -1.801 4.739
H 1.640 -3.813 4.982
H 0.006 -4.245 4.441
H 2.241 -3.157 2.644
H 1.031 -4.359 2.147

Bonds of each atom but hydrogen, with their lengths:
C1: C2 1.527, H13 1.090, H14 1.089, H15 1.091
C2: C1 1.527, C3 1.494, H16 1.093, H17 1.092
C3: C2 1.494, C4 1.341, H18 1.087
C4: C3 1.341, C5 1.447, H19 1.086
C5: C4 1.447, C6 1.347, H20 1.086
C6: C5 1.347, C7 1.446, H21 1.086
C7: C6 1.446, C8 1.343, H22 1.086
C8: C7 1.343, C9 1.482, H23 1.089
C9: C8 1.482, C10 1.551, C12 1.551, H24 1.092
C10: C9 1.551, C11 1.543, H25 1.092, H26 1.089
C11: C10 1.543, C12 1.543, H27 1.088, H28 1.089
C12: C9 1.551, C11 1.543, H29 1.091, H30 1.088

Double bonds: C3=C4, C5=C6, C7=C8

SMILES: CC/C=C/C=C/C=C/C1CCC1


23
C6H12O4S
C 1.051 -0.233 2.344
O 0.331 0.579 1.416
C -0.023 -0.025 0.219
C -0.660 1.070 -0.621
C 0.283 2.162 -1.077
O 0.280 2.567 -2.215
O -0.825 -1.157 0.381
C -2.082 -0.917 1.006
S 1.513 -0.737 -0.568
C 0.806 -1.104 -2.178
O 2.425 0.421 -0.744
H 0.594 -1.218 2.437
H 1.001 0.288 3.294
H 2.092 -0.332 2.040
H -1.165 0.653 -1.489
H -1.405 1.553 0.018
H 0.928 2.604 -0.306
H -1.957 -0.344 1.925
H -2.494 -1.894 1.237
H -2.762 -0.390 0.336
H 1.576 -1.641 -2.727
H -0.073 -1.731 -2.046
H 0.574 -0.170 -2.684

Bonds of each atom but hydrogen, with their lengths:
C1: O2 1.428, H12 1.090, H13 1.085, H14 1.089
O2: C1 1.428, C3 1.387
C3: O2 1.387, C4 1.520, O7 1.397, S9 1.867
C4: C3 1.520, C5 1.513, H15 1.087, H16 1.094
C5: C4 1.513, O6 1.208, H17 1.098
O6: C5 1.208
O7: C3 1.397, C8 1.424
C8: O7 1.424, H18 1.090, H19 1.085, H20 1.090
S9: C3 1.867, C10 1.796, O11 1.484
C10: S9 1.796, H21 1.088, H22 1.088, H23 1.087
O11: S9 1.484

Double bonds: C5=O6, S9=O11

SMILES: COC(CC=O)(OC)[S@@](C)=O


12
C4H4FNO2
N 2.702 0.039 1.176
C 1.600 0.388 1.168
C 0.197 0.789 1.132
C -0.643 -0.131 0.263
O -1.735 -0.506 0.602
C -0.114 -0.479 -1.133
O -0.947 -1.325 -1.780
F -0.044 0.762 -1.767
H -0.223 0.800 2.134
H 0.131 1.793 0.709
H 0.897 -0.881 -1.129
H -1.821 -1.248 -1.372

Bonds of each atom but hydrogen, with their lengths:
N1: C2 1.156
C2: N1 1.156, C3 1.460
C3: C2 1.460, C4 1.519, H9 1.087, H10 1.091
C4: C3 1.519, O5 1.203, C6 1.533
O5: C4 1.203
C6: C4 1.533, O7 1.352, F8 1.395, H11 1.088
O7: C6 1.352, H12 0.968
F8: C6 1.395

Double bond: C4=O5
Triple bond: N1#C2

SMILES: N#CCC(=O)[C@@H](O)F